**Calculated reaction enthalpies from bond strengths (isolated molecules, 298.15 K, bond dissociation enthalpies in kJ/mol, ±2 kJ/mol)**

CC(C)(C)C1CSCS1 + bromine, BrBr → CC(C)(C)Br + BrC1CSCS1: ΔH -36 kJ/mol
  broken: C-C in CC(C)(C)C1CSCS1 325, Br-Br in bromine, BrBr 192
  formed: C-Br in CC(C)(C)Br 297, C-Br in BrC1CSCS1 256

CC(N=O)C1CC1 + chlorine, ClCl → hydrogen chloride, Cl + CC(Cl)(N=O)C1CC1: ΔH -123 kJ/mol
  broken: H-C in CC(N=O)C1CC1 284, Cl-Cl in chlorine, ClCl 242
  formed: H-Cl in hydrogen chloride, Cl 431, C-Cl in CC(Cl)(N=O)C1CC1 218